Enthalpies of isomers (computed, gas phase, 298.15 K):

C11H12FNO2 (±0.2 kcal/mol)

isomer	relative enthalpy (kcal/mol)
Nc1ccc(COC(=O)/C=C/CF)cc1	0.0
Nc1ccc(COC(=O)/C=C\CF)cc1	0.5

C15H21NO (±0.7 kcal/mol)

isomer	relative enthalpy (kcal/mol)
c1ccc(NC[C@H]2CC[C@@H]3CCO[C@@H]3C2)cc1	0.0
c1ccc2c(c1)NCC[C@H]2COC1CCCC1	1.8
COc1ccc([C@H]2C=CCC[C@@H]2N(C)C)cc1	26.2

C9H18ClNO2 (±0.2 kcal/mol)

isomer	relative enthalpy (kcal/mol)
CCO[C@H]1C[C@@H](CCO)NC[C@@H]1Cl	0.0
CCO[C@H]1C[C@H](CCO)NC[C@H]1Cl	1.7
CCO[C@H]1C[C@H](CCO)NC[C@@H]1Cl	1.8
CCO[C@H]1C[C@@H](CCO)NC[C@H]1Cl	2.1

C8H5F3O2 (±0.6 kcal/mol)

isomer	relative enthalpy (kcal/mol)
O=C(O)c1ccc(C(F)(F)F)cc1	0.0
O=C(O)c1ccccc1C(F)(F)F	5.9
O=Cc1cccc(OC(F)(F)F)c1	23.5
O=Cc1ccccc1OC(F)(F)F	24.8
O=C=C(CC(F)(F)F)c1ccco1	49.6
FC(F)(F)OC=C=Cc1ccco1	75.0
C#CCc1ccc(OC(F)(F)F)o1	78.0
[O-]/[O+]=C\c1ccc(C(F)(F)F)cc1	112.3

C6H8BF2NO2 (±0.2 kcal/mol)

isomer	relative enthalpy (kcal/mol)
C#CN1[C@H](B(O)O)C[C@@H]1C(F)F	0.0
C#CN1[C@H](B(O)O)C[C@H]1C(F)F	3.6

C14H24N4O2S2 (±0.9 kcal/mol)

isomer	relative enthalpy (kcal/mol)
CC(=O)NCSc1oc(N)nc1CSC1CCCNCCC1	0.0
CO[C@H]1C[C@H](SC[C@@H]2CCN[C@@H](C#N)CCN2)S[C@@H]1C(N)=O	16.4
CCN(N)c1c(CO)c(NO)cc(NCC2CSC2)c1SC	81.7

C12H16S (±0.2 kcal/mol)

isomer	relative enthalpy (kcal/mol)
CS[C@H]1CCC[C@@H]1c1ccccc1	0.0
CS[C@H]1CCC[C@H]1c1ccccc1	0.6

C5H7ClO (±0.17 kcal/mol)

isomer	relative enthalpy (kcal/mol)
O[C@H]1C[C@@H]1/C=C\Cl	0.0
O[C@H]1C[C@H]1/C=C\Cl	0.5
O[C@H]1C[C@H]1/C=C/Cl	0.9
O[C@H]1C[C@@H]1/C=C/Cl	1.4